Calculated proton affinities of C#CC1COC(=O)C1C(F)F (isolated molecules, 298.15 K, from a machine-learned potential, ±2 kJ/mol)

ion formed: atom | proton affinity (kJ/mol)
C#CC1COC(=[OH+])C1C(F)F: O | 811
C#CC1C[OH+]C(=O)C1C(F)F: O | 729